Relaxed molecules, calculated positions (bohr). Atoms in the order of the SMILES, hydrogens last

CC(C)(C)CN(C=O)CN

26
CC(C)(C)CN(C=O)CN
C 0.488 -4.590 1.862
C -0.284 -1.828 1.551
C -3.093 -1.678 0.918
C 0.227 -0.397 4.000
C 1.329 -0.726 -0.598
N 0.825 1.891 -1.238
C 2.245 3.783 -0.271
O 1.979 6.008 -0.802
C -1.052 2.572 -3.163
N -0.044 3.435 -5.540
H -0.582 -5.469 3.389
H 0.132 -5.661 0.136
H 2.494 -4.753 2.317
H -4.203 -2.552 2.419
H -3.716 0.277 0.736
H -3.520 -2.668 -0.840
H 2.218 -0.516 4.525
H -0.885 -1.198 5.538
H -0.280 1.592 3.825
H 3.317 -0.887 -0.065
H 1.070 -1.867 -2.301
H 3.701 3.122 1.057
H -2.219 0.914 -3.480
H -2.228 4.071 -2.390
H 1.082 2.112 -6.334
H 0.997 5.011 -5.252

[N-]=[N+]=CCCCCCl

17
[N-]=[N+]=CCCCCCl
N 6.019 -2.134 -1.825
N 5.044 -0.583 -0.686
C 3.905 1.203 0.543
C 1.634 2.477 -0.585
C -0.889 1.451 0.383
C -1.318 -1.290 -0.364
C -3.748 -2.392 0.665
Cl -6.474 -0.850 -0.622
H 4.623 1.576 2.410
H 1.755 4.494 -0.178
H 1.711 2.287 -2.638
H -0.950 1.620 2.440
H -2.420 2.615 -0.363
H -1.307 -1.473 -2.420
H 0.230 -2.455 0.357
H -3.941 -4.378 0.188
H -3.871 -2.171 2.704

CS(=O)(=O)/C=C\C=N/OC(F)(F)F

19
CS(=O)(=O)/C=C\C=N/OC(F)(F)F
C 0.213 -6.526 -0.151
S 0.978 -4.242 2.156
O 0.512 -5.313 4.593
O 3.415 -3.230 1.550
C -1.374 -1.929 1.687
C -1.084 0.404 0.745
C 1.255 1.521 -0.194
N 1.481 3.749 -1.113
O -0.862 5.045 -1.081
C -0.514 7.396 -2.079
F 1.146 8.744 -0.783
F 0.245 7.311 -4.461
F -2.739 8.526 -1.976
H 1.557 -8.056 0.123
H -1.701 -7.195 0.169
H 0.427 -5.697 -2.017
H -3.208 -2.559 2.336
H -2.746 1.589 0.660
H 2.996 0.461 -0.159

Cc1ccc([C@@](C)(N)O)cc1

24
Cc1ccc([C@@](C)(N)O)cc1
C 4.431 -0.057 5.698
C 2.703 -0.148 3.446
C 3.495 0.737 1.096
C 1.886 0.716 -0.981
C -0.570 -0.216 -0.761
C -2.378 -0.183 -2.995
C -3.896 2.254 -3.052
N -0.953 -0.384 -5.315
O -4.232 -2.136 -2.732
C -1.375 -1.097 1.587
C 0.246 -1.066 3.656
H 4.304 1.772 6.640
H 6.390 -0.337 5.140
H 3.936 -1.504 7.074
H 5.400 1.456 0.883
H 2.527 1.422 -2.785
H -2.629 3.865 -3.175
H -5.151 2.246 -4.686
H -5.035 2.403 -1.348
H 0.115 -1.972 -5.319
H -2.165 -0.485 -6.789
H -3.350 -3.709 -2.526
H -3.280 -1.808 1.792
H -0.415 -1.772 5.460

CC(=C=O)Cc1ccc([N+](=O)[O-])cc1

23
CC(=C=O)Cc1ccc([N+](=O)[O-])cc1
C -5.301 -0.564 1.394
C -4.155 2.033 1.190
C -5.422 3.900 0.155
O -6.543 5.562 -0.762
C -1.520 2.495 2.175
C 0.449 0.939 0.814
C 0.622 1.019 -1.818
C 2.431 -0.383 -3.093
C 4.066 -1.879 -1.693
N 5.982 -3.377 -3.025
O 6.019 -3.259 -5.331
O 7.424 -4.652 -1.747
C 3.942 -2.017 0.916
C 2.117 -0.594 2.157
H -7.182 -0.632 0.569
H -5.449 -1.132 3.370
H -4.124 -1.947 0.419
H -1.043 4.496 2.001
H -1.454 2.043 4.190
H -0.688 2.180 -2.875
H 2.592 -0.338 -5.125
H 5.246 -3.213 1.928
H 1.987 -0.682 4.195

C#CC[C@@H](C=O)/C=C\c1ccc(Cl)cc1

26
C#CC[C@@H](C=O)/C=C\c1ccc(Cl)cc1
C -4.726 -0.608 -4.776
C -4.952 0.543 -2.823
C -5.184 1.927 -0.446
C -2.846 1.613 1.228
C -3.071 3.241 3.575
O -4.926 4.441 4.134
C -2.465 -1.065 2.095
C -0.362 -2.451 1.882
C 2.007 -1.724 0.602
C 4.314 -2.112 1.827
C 6.583 -1.454 0.686
C 6.546 -0.423 -1.726
Cl 9.364 0.403 -3.167
C 4.285 -0.061 -3.006
C 2.025 -0.717 -1.838
H -4.557 -1.620 -6.499
H -6.846 1.273 0.581
H -5.488 3.927 -0.825
H -1.156 2.260 0.233
H -1.384 3.232 4.805
H -4.060 -1.888 3.088
H -0.360 -4.302 2.763
H 4.333 -2.924 3.703
H 8.362 -1.737 1.646
H 4.301 0.710 -4.896
H 0.264 -0.485 -2.847